**Effects of one substituent (calculated, isolated molecules, 298.15 K, machine-learned potential, ±2 kJ/mol)**

Bond dissociation enthalpy

substituent	molecule	product	bond dissociation enthalpy (kJ/mol)
isopropyl	CC(C)C=C=CCc1ccc(N)cc1	CC(C)[C]=C=CCc1ccc(N)cc1 + [H]	371.1
H	C=C=CCc1ccc(N)cc1	[CH]=C=CCc1ccc(N)cc1 + [H]	376.3
amino	NC=C=CCc1ccc(N)cc1	N[C]=C=CCc1ccc(N)cc1 + [H]	375.8
methylsulfonyl	CS(=O)(=O)C=C=CCc1ccc(N)cc1	CS(=O)(=O)[C]=C=CCc1ccc(N)cc1 + [H]	399.9
acetyl	CC(=O)C=C=CCc1ccc(N)cc1	CC(=O)[C]=C=CCc1ccc(N)cc1 + [H]	381.1
4-fluorophenyl	Nc1ccc(CC=C=Cc2ccc(F)cc2)cc1	Nc1ccc(CC=C=[C]c2ccc(F)cc2)cc1 + [H]	358.1

Deprotonation enthalpy

substituent	molecule	product	deprotonation enthalpy (kJ/mol)
methylsulfonyl	CC(C)(C)CCCCS(C)(=O)=O	CC(C)(C)CCC[CH-]S(C)(=O)=O	1535.5
acetyl	CC(=O)CCCCC(C)(C)C	CC(=O)[CH-]CCCC(C)(C)C	1524.9
formyl	CC(C)(C)CCCCC=O	CC(C)(C)CCC[CH-]C=O	1515.1
carbamoyl	CC(C)(C)CCCCC(N)=O	CC(C)(C)CCC[CH-]C(N)=O	1559.2
methoxycarbonyl	COC(=O)CCCCC(C)(C)C	COC(=O)[CH-]CCCC(C)(C)C	1551.5
cyano	CC(C)(C)CCCCC#N	CC(C)(C)CCC[CH-]C#N	1563.0
peroxycarboxy	CC(C)(C)CCCCC(=O)OO	CC(C)(C)CCC[CH-]C(=O)OO	1497.0
nitro	CC(C)(C)CCCC[N+](=O)[O-]	CC(C)(C)CCC[CH-][N+](=O)[O-]	1485.1
carboxy	CC(C)(C)CCCCC(=O)O	CC(C)(C)CCC[CH-]C(=O)O	1539.6

Exchange of bromine for amino with N

substituent	molecule	product	reaction enthalpy (kJ/mol)
ethyl	CCC(Br)CC=O	CCC(N)CC=O + Br	16.1
H	O=CCCBr	NCCC=O + Br	15.1
difluoromethyl	O=CCC(Br)C(F)F	NC(CC=O)C(F)F + Br	0.1
2-thienyl	O=CCC(Br)c1cccs1	NC(CC=O)c1cccs1 + Br	7.4
methyl	CC(Br)CC=O	CC(N)CC=O + Br	13.3
methylthio	CSC(Br)CC=O	CSC(N)CC=O + Br	6.7
trifluoromethoxy	O=CCC(Br)OC(F)(F)F	NC(CC=O)OC(F)(F)F + Br	-18.3